**Conformers of CC(C)(C)N1[C@](F)(C#N)C[C@]1(C)[C@H](O)C1CCCCC1 (computed, isolated molecules, atoms numbered as in the SMILES, hydrogens last, from a machine-learned potential, ±0.1 kcal/mol)**

conformer: shape | energy above the lowest (kcal/mol)
- 1: C1-C2-N5-C6 -69°; C10-C11-C13-O14 56°; C11-C13-O14-H36 170°; C11-C13-C15-C16 -165°; C13 on C15 equatorial | 0.00
- 2: C1-C2-N5-C6 -40°; C10-C11-C13-O14 -172°; C11-C13-O14-H36 178°; C11-C13-C15-C16 -130°; C13 on C15 equatorial | 0.77
- 3: C1-C2-N5-C6 164°; C10-C11-C13-O14 -170°; C11-C13-O14-H36 74°; C11-C13-C15-C16 -142°; C13 on C15 equatorial | 1.15
- 4: C1-C2-N5-C6 -79°; C10-C11-C13-O14 -60°; C11-C13-O14-H36 -32°; C11-C13-C15-C16 -99°; C13 on C15 equatorial; hydrogen bond O14-H···N5 2.08 Å | 1.20
- 5: C1-C2-N5-C6 163°; C10-C11-C13-O14 -158°; C11-C13-O14-H36 68°; C11-C13-C15-C16 178°; C13 on C15 axial | 2.23